Geometry, computed (gas phase, Å, at the energy minimum)

**S[C@H]1C[C@H]2CCCC[C@]2(Nc2ccncc2)[C@@H]2CC[C@@H]12, C17H24N2S**

44
C17H24N2S
H -3.72 -0.15 -0.25
C -1.11 -0.75 -2.47
H -2.82 -1.82 -1.74
C 0.67 -0.61 1.02
H 0.04 3.50 -1.72
H 2.05 4.51 -2.71
H 2.48 0.12 -0.65
H 0.98 0.33 1.50
N 3.33 2.96 -2.25
C 2.12 3.54 -2.24
H -2.68 1.10 -0.86
H -1.82 -1.40 3.29
C -0.09 -1.14 -1.40
H -1.02 -1.42 -3.33
C 1.41 -1.86 2.58
C 1.06 1.70 -1.08
N -0.06 1.17 -0.50
H -2.90 0.25 2.03
H -0.43 -2.34 1.64
C -0.00 -1.45 2.11
C 2.32 1.09 -1.09
C -1.11 -0.70 2.83
H -0.09 -0.51 4.98
C 3.39 1.76 -1.67
H 4.36 1.28 -1.68
H 1.75 -2.46 0.50
H -1.84 -1.50 0.45
H -3.23 -0.43 -2.72
H 2.88 -1.17 0.99
C -1.69 -0.42 0.36
H -0.90 1.64 -0.77
H 0.92 -1.07 -1.81
H 1.82 -1.12 3.27
H -1.43 1.18 1.78
H -0.88 0.25 -2.84
S -0.54 0.43 4.13
C 1.88 -1.58 1.13
C -0.24 -0.25 -0.16
C 0.98 2.97 -1.69
C -2.73 0.02 -0.66
C -2.55 -0.78 -1.95
C -1.85 0.17 1.77
H 1.54 -2.86 2.98
H -0.24 -2.18 -1.10

Rotational constants (GHz): 0.427, 0.242, 0.201

**S[C@H]1CC[C@H]2CCCC[C@H]2[C@H]1Cl, C10H17ClS**

29
C10H17ClS
H -1.01 1.76 -2.37
H -0.20 -0.28 3.39
H 1.97 -1.67 -0.04
H -2.07 0.39 -2.67
C -1.42 0.58 -0.63
S -1.80 -1.38 2.02
C 0.03 -0.11 -2.55
C -0.19 1.04 0.16
H 0.22 -1.72 -0.12
H -1.66 -0.46 -0.40
C 1.27 0.33 -1.78
H -2.29 1.17 -0.32
C -0.27 -0.42 2.31
C -1.18 0.71 -2.13
Cl -1.71 1.92 2.27
H 0.21 0.00 -3.62
H 1.93 0.78 0.20
H -1.49 -2.33 2.90
C -0.30 0.98 1.68
H 1.50 1.37 -2.06
H 2.13 -0.27 -2.06
C 0.98 -1.15 1.80
H -0.04 2.09 -0.09
C 1.08 0.27 -0.26
C 1.06 -1.16 0.28
H 1.86 -0.63 2.21
H -0.17 -1.17 -2.37
H 0.99 -2.16 2.20
H 0.56 1.50 2.09

Rotational constants (GHz): 0.990, 0.583, 0.496

**S[C@H]1CC[C@H]2CCCC[C@@H]2[C@H]1Cl, C10H17ClS**

29
C10H17ClS
C 0.99 1.51 0.85
S -0.08 -0.55 -3.30
C -0.40 -0.58 0.54
H -1.87 0.95 -2.79
C -1.15 -1.48 -0.42
H 0.29 2.34 0.99
H -0.43 -2.08 -0.99
Cl 0.40 2.54 -2.03
H -0.03 -1.84 2.25
C 0.55 -1.41 1.43
H 2.06 1.42 2.72
H 1.20 0.05 -0.74
H -1.28 1.78 -0.62
H 2.08 -1.04 2.92
H -2.54 -1.35 -2.09
C 0.40 0.52 -0.18
C 1.72 -0.60 1.99
H -1.13 -0.07 1.18
C -1.21 0.34 -2.17
H 1.90 1.94 0.43
H -1.77 -2.18 0.14
H 0.93 -2.25 0.84
H 0.43 0.54 -3.87
C 1.29 0.85 2.20
H 2.56 -0.62 1.29
H -2.80 -0.15 -0.83
H 0.41 0.87 2.83
C -2.03 -0.69 -1.39
C -0.50 1.25 -1.17

Rotational constants (GHz): 0.980, 0.587, 0.435

**S[C@H]1CC[C@@H]2CCCC[C@H]2[C@H]1Cl, C10H17ClS**

29
C10H17ClS
C -1.90 -2.00 0.27
H -0.27 -2.77 1.43
H -1.51 -0.54 1.79
H -0.99 0.18 -1.12
C 0.66 -0.54 0.02
C 0.47 2.36 -0.53
C -0.69 0.18 -0.06
C 0.51 -1.99 -0.42
H 1.43 0.11 -1.87
H -2.66 -2.51 0.86
H 2.67 -0.30 -0.70
H 2.53 2.18 -1.09
H -2.72 -0.03 0.63
Cl -0.18 1.83 2.07
C -0.56 -2.72 0.38
H -2.24 -2.03 -0.77
H 0.25 -2.01 -1.48
H 2.21 1.77 0.58
H -0.66 -3.75 0.03
C -1.77 -0.55 0.73
H 0.88 4.08 1.03
C 1.83 1.67 -0.44
H 0.12 2.28 -1.56
H 1.47 -2.50 -0.32
S 0.55 4.15 -0.26
C -0.58 1.65 0.32
H 0.98 -0.53 1.07
C 1.71 0.19 -0.81
H -1.54 2.15 0.21

Rotational constants (GHz): 1.320, 0.471, 0.405

**S[C@H]1CC[C@@H]2CCCC[C@H]2[C@@H]1Cl, C10H17ClS**

29
C10H17ClS
H -0.02 -1.79 2.17
H 2.91 0.58 -0.65
S -3.78 1.12 1.23
C 1.86 -1.04 0.33
H 0.60 1.35 0.18
H -0.34 0.28 -2.47
H 0.80 1.56 -2.13
H -2.25 -1.26 1.19
C 2.59 -0.44 -0.88
H -1.49 1.64 1.75
C -1.43 0.92 -0.27
C 0.51 0.55 -1.84
C 1.67 -0.42 -2.08
H -2.09 -0.53 2.78
C -1.98 0.87 1.15
C -0.22 -0.82 1.73
H 2.28 -0.65 1.25
C -1.70 -0.51 1.76
Cl -1.69 2.56 -0.97
H 3.50 -1.01 -1.08
H -3.80 2.32 0.65
H 0.32 -0.08 2.34
H 2.21 -0.13 -2.99
C 0.35 -0.77 0.31
H 1.29 -1.43 -2.26
H 2.02 -2.12 0.36
C 0.05 0.57 -0.37
H -0.15 -1.55 -0.27
H -2.01 0.24 -0.90

Rotational constants (GHz): 1.167, 0.499, 0.372